Calculated electron affinities of radicals (isolated molecules, 298.15 K, machine-learned potential, ±0.5 kcal/mol):

radical: anion; electron affinity (kcal/mol)
[CH2]C(=O)C(Br)CCC1CC1: [CH2-]C(=O)C(Br)CCC1CC1; 53.4
CC(=O)[C](Br)CCC1CC1: CC(=O)[C-](Br)CCC1CC1; 44.3
[CH2]C(=O)C(Br)CCc1ccc(C(F)(F)F)cc1: [CH2-]C(=O)C(Br)CCc1ccc(C(F)(F)F)cc1; 60.0
CC(=O)[C](Br)CCc1ccc(C(F)(F)F)cc1: CC(=O)[C-](Br)CCc1ccc(C(F)(F)F)cc1; 51.7
[CH2]C(=O)CC(Br)CCC1CC1: [CH2-]C(=O)CC(Br)CCC1CC1; 53.9
[CH2]C(=O)CC(Br)CCC1CO1: [CH2-]C(=O)CC(Br)CCC1CO1; 55.5
[CH2]C(=O)CCC(C)Br: [CH2-]C(=O)CCC(C)Br; 48.7
CC(=O)[CH]CC(C)Br: CC(=O)[CH-]CC(C)Br; 49.6
[CH2]C(=O)CCCC(Br)C(F)(F)F: [CH2-]C(=O)CCCC(Br)C(F)(F)F; 54.1
CC(=O)[CH]CCC(Br)C(F)(F)F: CC(=O)[CH-]CCC(Br)C(F)(F)F; 51.3
[CH2]C(=O)NCCC(Br)c1ccncc1: [CH2-]C(=O)NCCC(Br)c1ccncc1; 46.2
CC(=O)[N]CCC(Br)c1ccncc1: CC(=O)[N-]CCC(Br)c1ccncc1; 74.3